**Conformers (calculated, isolated molecules, atoms numbered as in the SMILES, hydrogens last, from a machine-learned potential, ±0.004 eV)**

CC(=O)NC/C=C\c1cccc(C(=O)O)c1

{"conformer": "1", "shape": "C1-C2-N4-C5 177°; C2-N4-C5-C6 -114°; N4-C5-C6-C7 118°; C6-C7-C8-C9 134°; C11-C12-C13-O14 17°; hydrogen bond O15-H···O3 1.84 Å", "relative_energy_ev": 0.000}
{"conformer": "2", "shape": "C1-C2-N4-C5 178°; C2-N4-C5-C6 -89°; N4-C5-C6-C7 131°; C6-C7-C8-C9 -46°; C11-C12-C13-O14 0°", "relative_energy_ev": 0.020}
{"conformer": "3", "shape": "C1-C2-N4-C5 -177°; C2-N4-C5-C6 85°; N4-C5-C6-C7 136°; C6-C7-C8-C9 -141°; C11-C12-C13-O14 0°", "relative_energy_ev": 0.028}
{"conformer": "4", "shape": "C1-C2-N4-C5 -179°; C2-N4-C5-C6 78°; N4-C5-C6-C7 106°; C6-C7-C8-C9 137°; C11-C12-C13-O14 2°", "relative_energy_ev": 0.037}
{"conformer": "5", "shape": "C1-C2-N4-C5 180°; C2-N4-C5-C6 178°; N4-C5-C6-C7 94°; C6-C7-C8-C9 149°; C11-C12-C13-O14 -2°", "relative_energy_ev": 0.042}

CC(=O)NC/C=C\c1cccc(C(C)=O)c1

{"conformer": "1", "shape": "C1-C2-N4-C5 -174°; C2-N4-C5-C6 129°; N4-C5-C6-C7 -37°; C6-C7-C8-C9 137°; C11-C12-C13-C14 171°", "relative_energy_ev": 0.000}
{"conformer": "2", "shape": "C1-C2-N4-C5 -180°; C2-N4-C5-C6 -155°; N4-C5-C6-C7 99°; C6-C7-C8-C9 147°; C11-C12-C13-C14 178°", "relative_energy_ev": 0.034}
{"conformer": "3", "shape": "C1-C2-N4-C5 179°; C2-N4-C5-C6 74°; N4-C5-C6-C7 101°; C6-C7-C8-C9 139°; C11-C12-C13-C14 9°", "relative_energy_ev": 0.044}